Computed reaction thermochemistry (gas phase, 298.15 K, ±4 kJ/mol):

reaction: reaction enthalpy (kJ/mol); Gibbs energy of reaction (kJ/mol); log10 K
FC(F)(F)c1cc(Cc2ccccc2)ncn1 + ClCl → FC(F)(F)c1cc(Cc2ccc(Cl)cc2)ncn1 + Cl: -121.9; -118.8; 20.8
FC(F)(F)c1cc(Cc2ccccc2)ncn1 + O[N+](=O)[O-] → O=[N+]([O-])c1nc(Cc2ccccc2)cc(C(F)(F)F)n1 + O: -98.8; -92.7; 16.2
FC(F)(F)c1cc(Cc2ccccc2)ncn1 + ClCl → FC(F)(F)c1cc(C(Cl)c2ccccc2)ncn1 + Cl: -112.0; -108.8; 19.1
FC(F)(F)c1cc(Cc2ccccc2)ncn1 + C → Cc1cc(Cc2ccccc2)ncn1 + FC(F)F: 1.2; -9.7; 1.7
Cn1nnc2c([Si](C)(C)C)c(O)ccc21 + O[N+](=O)[O-] → Cn1nnc2c([Si](C)(C)C)c(O)c([N+](=O)[O-])cc21 + O: -128.3; -121.4; 21.3
Cn1nnc2c([Si](C)(C)C)c(O)ccc21 + ClCl → Cn1nnc2c([Si](C)(C)C)c(O)cc(Cl)c21 + Cl: -109.9; -108.1; 18.9
Cn1nnc2c([Si](C)(C)C)c(O)ccc21 + ClCl → C[Si](C)(C)c1c(O)ccc2c1nnn2CCl + Cl: -112.3; -108.2; 19.0